Conformers (calculated, isolated molecules, atoms numbered as in the SMILES, hydrogens last, ±0.004 eV):

CN(C)c1ccnc(CO[C@@H]2C[C@@H]3CCNC[C@H]3C2)c1C(C)(C)C:

conformer: shape | energy above the lowest (eV)
1: C1-N2-C4-C5 58°; N7-C8-C9-O10 114°; C8-C9-O10-C11 -74°; C9-O10-C11-C12 -153°; C8-C20-C21-C22 110°; C12 on C13 equatorial; C19 on C18 equatorial | 0.000
2: C1-N2-C4-C5 -53°; N7-C8-C9-O10 -121°; C8-C9-O10-C11 -180°; C9-O10-C11-C12 -69°; C8-C20-C21-C22 -108°; C12 on C13 equatorial; C19 on C18 equatorial | 0.035
3: C1-N2-C4-C5 55°; N7-C8-C9-O10 121°; C8-C9-O10-C11 -161°; C9-O10-C11-C12 -67°; C8-C20-C21-C22 106°; C12 on C13 equatorial; C19 on C18 equatorial | 0.047
4: C1-N2-C4-C5 55°; N7-C8-C9-O10 121°; C8-C9-O10-C11 -62°; C9-O10-C11-C12 -65°; C8-C20-C21-C22 108° | 0.257

CN(C)c1ccnc(CO[C@@H]2C[C@H]3CCNC[C@@H]3C2)c1C(C)(C)C:

1: C1-N2-C4-C5 -57°; N7-C8-C9-O10 -121°; C8-C9-O10-C11 61°; C9-O10-C11-C12 -178°; C8-C20-C21-C22 14°; C12 on C13 equatorial; C19 on C18 equatorial | 0.000
2: C1-N2-C4-C5 54°; N7-C8-C9-O10 121°; C8-C9-O10-C11 -69°; C9-O10-C11-C12 -79°; C8-C20-C21-C22 -130°; C12 on C13 equatorial; C19 on C18 equatorial | 0.000
3: C1-N2-C4-C5 68°; N7-C8-C9-O10 -113°; C8-C9-O10-C11 72°; C9-O10-C11-C12 -92°; C8-C20-C21-C22 -110°; C12 on C13 equatorial; C19 on C18 equatorial | 0.004
4: C1-N2-C4-C5 69°; N7-C8-C9-O10 -121°; C8-C9-O10-C11 67°; C9-O10-C11-C12 -174°; C8-C20-C21-C22 132°; C12 on C13 equatorial; C19 on C18 equatorial | 0.024
5: C1-N2-C4-C5 -54°; N7-C8-C9-O10 -120°; C8-C9-O10-C11 178°; C9-O10-C11-C12 -78°; C8-C20-C21-C22 131°; C12 on C13 equatorial; C19 on C18 equatorial | 0.056

CN(C)c1ccnc(CO[C@@H]2C[C@H]3CCNC[C@H]3C2)c1C(C)(C)C:

1: C1-N2-C4-C5 53°; N7-C8-C9-O10 122°; C8-C9-O10-C11 -68°; C9-O10-C11-C12 -78°; C8-C20-C21-C22 -13°; C12 on C13 axial; C19 on C18 equatorial | 0.000
2: C1-N2-C4-C5 69°; N7-C8-C9-O10 -118°; C8-C9-O10-C11 69°; C9-O10-C11-C12 -171°; C8-C20-C21-C22 129°; C12 on C13 axial; C19 on C18 equatorial | 0.010
3: C1-N2-C4-C5 70°; N7-C8-C9-O10 -119°; C8-C9-O10-C11 -179°; C9-O10-C11-C12 -75°; C8-C20-C21-C22 -108°; C12 on C13 axial; C19 on C18 equatorial | 0.039
4: C1-N2-C4-C5 46°; N7-C8-C9-O10 75°; C8-C9-O10-C11 75°; C9-O10-C11-C12 -166°; C8-C20-C21-C22 118°; C12 on C13 equatorial; C19 on C18 axial | 0.150
5: C1-N2-C4-C5 55°; N7-C8-C9-O10 115°; C8-C9-O10-C11 -69°; C9-O10-C11-C12 -156°; C8-C20-C21-C22 -127° | 0.153

CN(C)c1ccnc(N[C@@H](CO)OC(C)(C)C)c1:

1: C1-N2-C4-C5 -15°; N7-C8-N9-C10 -11°; C8-N9-C10-C11 140°; N9-C10-C11-O12 176°; C10-C11-O12-H31 -47°; hydrogen bond O12-H···O13 2.17 Å | 0.000
2: C1-N2-C4-C5 -168°; N7-C8-N9-C10 15°; C8-N9-C10-C11 114°; N9-C10-C11-O12 60°; C10-C11-O12-H31 57° | 0.002
3: C1-N2-C4-C5 -14°; N7-C8-N9-C10 -28°; C8-N9-C10-C11 159°; N9-C10-C11-O12 63°; C10-C11-O12-H31 53° | 0.041
4: C1-N2-C4-C5 -14°; N7-C8-N9-C10 152°; C8-N9-C10-C11 135°; N9-C10-C11-O12 65°; C10-C11-O12-H31 55° | 0.134

CN(C)c1ccnc(NO)n1:

1: C1-N2-C4-C5 170°; N7-C8-N9-O10 19°; C8-N9-O10-H21 -13°; hydrogen bond O10-H···N7 1.92 Å | 0.000
2: C1-N2-C4-C5 9°; N7-C8-N9-O10 163°; C8-N9-O10-H21 14°; hydrogen bond O10-H···N11 1.93 Å | 0.024

CN(C)c1ccnc2c1CCCCC2:

conformer: shape; energy above the lowest (eV)
1: C1-N2-C4-C5 -112°; 0.000
2: C1-N2-C4-C5 16°; 0.109
3: C1-N2-C4-C5 -16°; 0.121
4: C1-N2-C4-C5 120°; 0.216